Calculated deprotonation enthalpies (isolated molecules, 298.15 K, ±0.4 kcal/mol)

**O=C(O)C1CCN1**

ion formed	atom	deprotonation enthalpy (kcal/mol)
O=C([O-])C1CCN1	O	340.2
O=C(O)[C-]1CCN1	C	375.4

**O=C(O)CC1CCN1**

ion formed	atom	deprotonation enthalpy (kcal/mol)
O=C([O-])CC1CCN1	O	343.2
O=C(O)[CH-]C1CCN1	C	364.4

**O=CC1CCN1**

ion formed	atom	deprotonation enthalpy (kcal/mol)
O=C[C-]1CCN1	C	368.8
O=CC1CC[N-]1	N	381.3